Enthalpies of isomers (calculated, gas phase, 298.15 K)

**C14H24O2 (±0.3 kcal/mol)**

isomer,ΔH relative to the lowest isomer listed (kcal/mol)
CC(C)(C)[C@H]1CC[C@H](C2CC2)[C@@H](C(=O)O)C1,0.0
CC(C)(C)[C@H]1CC[C@@H](C2CC2)[C@@H](C(=O)O)C1,1.2
CC(C)(C)[C@H]1CC[C@H](C2CC2)[C@H](C(=O)O)C1,1.6
CC(C)(C)[C@H]1CC[C@@H](C2CC2)[C@H](C(=O)O)C1,2.0

**C13H17BN4O5 (±1 kcal/mol)**

isomer,ΔH relative to the lowest isomer listed (kcal/mol)
NC(=O)c1[nH]c(B(O)O)c([C@H](N)COc2ccccc2)c1NO,0.0
Cc1nc(C[C@H](CO)OB(O)c2conn2)nc2c1C[C@@H](O)C2,12.4

**C14H16Cl2O (±0.3 kcal/mol)**

isomer,ΔH relative to the lowest isomer listed (kcal/mol)
C=Cc1cc([C@H](C)CCl)c(/C=C/Cl)cc1OC,0.0
C=Cc1cc([C@H](C)CCl)c(/C=C\Cl)cc1OC,0.2

**C4H8O2Si (±0.17 kcal/mol)**

isomer,ΔH relative to the lowest isomer listed (kcal/mol)
O=C(O)C/C=C/[SiH3],0.0
O=C(O)C/C=C\[SiH3],1.5

**C15H12N2O2 (±0.3 kcal/mol)**

isomer,ΔH relative to the lowest isomer listed (kcal/mol)
C=Cc1ccc(C(=O)c2ncccc2/C=N/O)cc1,0.0
C=Cc1ccc(C(=O)c2ncccc2/C=N\O)cc1,2.5

**C7H13NO2 (±0.2 kcal/mol)**

isomer,ΔH relative to the lowest isomer listed (kcal/mol)
C1CO[C@H]2OCNC[C@H]2C1,0.0
C1CO[C@H]2OCNC[C@@H]2C1,1.8